Bond dissociation enthalpy by substituent, computed (gas phase, 298.15 K, ±2 kJ/mol)

substituent: molecule; product; bond dissociation enthalpy (kJ/mol)
dimethoxyphosphoryloxy: COP(=O)(OC)OC1CCCCC1; COP(=O)(OC)OC1CC[CH]CC1 + [H]; 413.5
isopropyl: CC(C)C1CCCCC1; CC(C)C1CC[CH]CC1 + [H]; 414.1
H: C1CCCCC1; [CH]1CCCCC1 + [H]; 414.1
acetyl: CC(=O)C1CCCCC1; CC(=O)C1CC[CH]CC1 + [H]; 414.2
tert-butyl: CC(C)(C)C1CCCCC1; CC(C)(C)C1CC[CH]CC1 + [H]; 414.3
methyl: CC1CCCCC1; CC1CC[CH]CC1 + [H]; 414.3
ethyl: CCC1CCCCC1; CCC1CC[CH]CC1 + [H]; 414.4
hydroxymethyl: OCC1CCCCC1; OCC1CC[CH]CC1 + [H]; 414.4
phenyl: c1ccc(C2CCCCC2)cc1; [CH]1CCC(c2ccccc2)CC1 + [H]; 414.4
cyclopropyl: C1CCC(C2CC2)CC1; [CH]1CCC(C2CC2)CC1 + [H]; 414.4
vinyl: C=CC1CCCCC1; C=CC1CC[CH]CC1 + [H]; 414.5
aminomethyl: NCC1CCCCC1; NCC1CC[CH]CC1 + [H]; 414.5
dimethylamino: CN(C)C1CCCCC1; CN(C)C1CC[CH]CC1 + [H]; 414.6
amino: NC1CCCCC1; NC1CC[CH]CC1 + [H]; 414.7
acetamido: CC(=O)NC1CCCCC1; CC(=O)NC1CC[CH]CC1 + [H]; 415.0
methylthio: CSC1CCCCC1; CSC1CC[CH]CC1 + [H]; 415.0
ethynyl: C#CC1CCCCC1; C#CC1CC[CH]CC1 + [H]; 415.1
methoxy: COC1CCCCC1; COC1CC[CH]CC1 + [H]; 415.1
cyano: N#CC1CCCCC1; N#CC1CC[CH]CC1 + [H]; 415.1
hydroxy: OC1CCCCC1; OC1CC[CH]CC1 + [H]; 415.1
azido: [N-]=[N+]=NC1CCCCC1; [N-]=[N+]=NC1CC[CH]CC1 + [H]; 415.1
phosphono: O=P(O)(O)C1CCCCC1; O=P(O)(O)C1CC[CH]CC1 + [H]; 415.1
carbamoyl: NC(=O)C1CCCCC1; NC(=O)C1CC[CH]CC1 + [H]; 415.2
methoxycarbonyl: COC(=O)C1CCCCC1; COC(=O)C1CC[CH]CC1 + [H]; 415.2
azidocarbonyl: [N-]=[N+]=NC(=O)C1CCCCC1; [N-]=[N+]=NC(=O)C1CC[CH]CC1 + [H]; 415.4
methylperoxy: COOC1CCCCC1; COOC1CC[CH]CC1 + [H]; 415.4
trifluoromethyl: FC(F)(F)C1CCCCC1; FC(F)(F)C1CC[CH]CC1 + [H]; 415.5
hydroperoxy: OOC1CCCCC1; OOC1CC[CH]CC1 + [H]; 415.6
acetoxy: CC(=O)OC1CCCCC1; CC(=O)OC1CC[CH]CC1 + [H]; 415.6
fluoro: FC1CCCCC1; FC1CC[CH]CC1 + [H]; 415.6
chloro: ClC1CCCCC1; ClC1CC[CH]CC1 + [H]; 415.6
bromo: BrC1CCCCC1; BrC1CC[CH]CC1 + [H]; 415.6
nitroamino: O=[N+]([O-])NC1CCCCC1; O=[N+]([O-])NC1CC[CH]CC1 + [H]; 415.8
peroxycarboxy: O=C(OO)C1CCCCC1; O=C(OO)C1CC[CH]CC1 + [H]; 415.8
nitrosooxy: O=NOC1CCCCC1; O=NOC1CC[CH]CC1 + [H]; 415.8
methylsulfonyl: CS(=O)(=O)C1CCCCC1; CS(=O)(=O)C1CC[CH]CC1 + [H]; 415.8
methylsulfonyloxy: CS(=O)(=O)OC1CCCCC1; CS(=O)(=O)OC1CC[CH]CC1 + [H]; 415.8
nitrooxy: O=[N+]([O-])OC1CCCCC1; O=[N+]([O-])OC1CC[CH]CC1 + [H]; 416.1
sulfooxy: O=S(=O)(O)OC1CCCCC1; O=S(=O)(O)OC1CC[CH]CC1 + [H]; 416.3
nitro: O=[N+]([O-])C1CCCCC1; O=[N+]([O-])C1CC[CH]CC1 + [H]; 416.4

acetamido: C=Cc1cccc(NCNC(C)=O)c1; C=Cc1[c]c(NCNC(C)=O)ccc1 + [H]; 465.1
methylsulfonyl: C=Cc1cccc(NCS(C)(=O)=O)c1; C=Cc1[c]c(NCS(C)(=O)=O)ccc1 + [H]; 466.4
amino: C=Cc1cccc(NCN)c1; C=Cc1[c]c(NCN)ccc1 + [H]; 466.7
mercapto: C=Cc1cccc(NCS)c1; C=Cc1[c]c(NCS)ccc1 + [H]; 466.8
tert-butyl: C=Cc1cccc(NCC(C)(C)C)c1; C=Cc1[c]c(NCC(C)(C)C)ccc1 + [H]; 467.0
hydroxymethyl: C=Cc1cccc(NCCO)c1; C=Cc1[c]c(NCCO)ccc1 + [H]; 467.1
trifluoromethyl: C=Cc1cccc(NCC(F)(F)F)c1; C=Cc1[c]c(NCC(F)(F)F)ccc1 + [H]; 467.3
benzyl: C=Cc1cccc(NCCc2ccccc2)c1; C=Cc1[c]c(NCCc2ccccc2)ccc1 + [H]; 467.3
phenyl: C=Cc1cccc(NCc2ccccc2)c1; C=Cc1[c]c(NCc2ccccc2)ccc1 + [H]; 468.1
isopropyl: C=Cc1cccc(NCC(C)C)c1; C=Cc1[c]c(NCC(C)C)ccc1 + [H]; 468.1
methylthio: C=Cc1cccc(NCSC)c1; C=Cc1[c]c(NCSC)ccc1 + [H]; 468.6
cyano: C=Cc1cccc(NCC#N)c1; C=Cc1[c]c(NCC#N)ccc1 + [H]; 468.7
ethynyl: C#CCNc1cccc(C=C)c1; C#CCNc1[c]c(C=C)ccc1 + [H]; 469.0
nitro: C=Cc1cccc(NC[N+](=O)[O-])c1; C=Cc1[c]c(NC[N+](=O)[O-])ccc1 + [H]; 469.1
dimethylamino: C=Cc1cccc(NCN(C)C)c1; C=Cc1[c]c(NCN(C)C)ccc1 + [H]; 469.3
cyclopropyl: C=Cc1cccc(NCC2CC2)c1; C=Cc1[c]c(NCC2CC2)ccc1 + [H]; 469.4
acetoxy: C=Cc1cccc(NCOC(C)=O)c1; C=Cc1[c]c(NCOC(C)=O)ccc1 + [H]; 469.4
aminomethyl: C=Cc1cccc(NCCN)c1; C=Cc1[c]c(NCCN)ccc1 + [H]; 469.4
acetyl: C=Cc1cccc(NCC(C)=O)c1; C=Cc1[c]c(NCC(C)=O)ccc1 + [H]; 469.6
methyl: C=Cc1cccc(NCC)c1; C=Cc1[c]c(NCC)ccc1 + [H]; 469.6
formyl: C=Cc1cccc(NCC=O)c1; C=Cc1[c]c(NCC=O)ccc1 + [H]; 469.7
H: C=Cc1cccc(NC)c1; C=Cc1[c]c(NC)ccc1 + [H]; 469.8
vinyl: C=CCNc1cccc(C=C)c1; C=CCNc1[c]c(C=C)ccc1 + [H]; 469.9
carboxy: C=Cc1cccc(NCC(=O)O)c1; C=Cc1[c]c(NCC(=O)O)ccc1 + [H]; 469.9
methoxycarbonyl: C=Cc1cccc(NCC(=O)OC)c1; C=Cc1[c]c(NCC(=O)OC)ccc1 + [H]; 470.0
chloro: C=Cc1cccc(NCCl)c1; C=Cc1[c]c(NCCl)ccc1 + [H]; 470.3
bromo: C=Cc1cccc(NCBr)c1; C=Cc1[c]c(NCBr)ccc1 + [H]; 470.5
fluoro: C=Cc1cccc(NCF)c1; C=Cc1[c]c(NCF)ccc1 + [H]; 470.7
carbamoyl: C=Cc1cccc(NCC(N)=O)c1; C=Cc1[c]c(NCC(N)=O)ccc1 + [H]; 471.1
methoxy: C=Cc1cccc(NCOC)c1; C=Cc1[c]c(NCOC)ccc1 + [H]; 471.8
ethyl: C=Cc1cccc(NCCC)c1; C=Cc1[c]c(NCCC)ccc1 + [H]; 472.1
hydroxy: C=Cc1cccc(NCO)c1; C=Cc1[c]c(NCO)ccc1 + [H]; 475.3

dimethylamino: CN(C)CC(N)CC(N)=O; CN(C)C[CH]CC(N)=O + [NH2]; 355.6
methylsulfonyl: CS(=O)(=O)CC(N)CC(N)=O; CS(=O)(=O)C[CH]CC(N)=O + [NH2]; 356.1
aminomethyl: NCCC(N)CC(N)=O; NCC[CH]CC(N)=O + [NH2]; 356.8
tert-butyl: CC(C)(C)CC(N)CC(N)=O; CC(C)(C)C[CH]CC(N)=O + [NH2]; 358.7
bromo: NC(=O)CC(N)CBr; NC(=O)C[CH]CBr + [NH2]; 359.4
acetoxy: CC(=O)OCC(N)CC(N)=O; CC(=O)OC[CH]CC(N)=O + [NH2]; 360.7
acetamido: CC(=O)NCC(N)CC(N)=O; CC(=O)NC[CH]CC(N)=O + [NH2]; 363.1
hydroxymethyl: NC(=O)CC(N)CCO; NC(=O)C[CH]CCO + [NH2]; 363.2
carbamoyl: NC(=O)CC(N)CC(N)=O; NC(=O)C[CH]CC(N)=O + [NH2]; 363.9
chloro: NC(=O)CC(N)CCl; NC(=O)C[CH]CCl + [NH2]; 364.1
hydroxy: NC(=O)CC(N)CO; NC(=O)C[CH]CO + [NH2]; 365.3
benzyl: NC(=O)CC(N)CCc1ccccc1; NC(=O)C[CH]CCc1ccccc1 + [NH2]; 365.7
nitro: NC(=O)CC(N)C[N+](=O)[O-]; NC(=O)C[CH]C[N+](=O)[O-] + [NH2]; 365.8
formyl: NC(=O)CC(N)CC=O; NC(=O)C[CH]CC=O + [NH2]; 365.9
acetyl: CC(=O)CC(N)CC(N)=O; CC(=O)C[CH]CC(N)=O + [NH2]; 366.0
amino: NCC(N)CC(N)=O; NC[CH]CC(N)=O + [NH2]; 366.2
methylthio: CSCC(N)CC(N)=O; CSC[CH]CC(N)=O + [NH2]; 366.3
mercapto: NC(=O)CC(N)CS; NC(=O)C[CH]CS + [NH2]; 366.9
fluoro: NC(=O)CC(N)CF; NC(=O)C[CH]CF + [NH2]; 367.5
methoxycarbonyl: COC(=O)CC(N)CC(N)=O; COC(=O)C[CH]CC(N)=O + [NH2]; 367.8
carboxy: NC(=O)CC(N)CC(=O)O; NC(=O)C[CH]CC(=O)O + [NH2]; 368.2
H: CC(N)CC(N)=O; C[CH]CC(N)=O + [NH2]; 368.3
trifluoromethyl: NC(=O)CC(N)CC(F)(F)F; NC(=O)C[CH]CC(F)(F)F + [NH2]; 368.8
isopropyl: CC(C)CC(N)CC(N)=O; CC(C)C[CH]CC(N)=O + [NH2]; 369.0
methoxy: COCC(N)CC(N)=O; COC[CH]CC(N)=O + [NH2]; 369.0
phenyl: NC(=O)CC(N)Cc1ccccc1; NC(=O)C[CH]Cc1ccccc1 + [NH2]; 369.1
ethyl: CCCC(N)CC(N)=O; CCC[CH]CC(N)=O + [NH2]; 371.2
cyano: N#CCC(N)CC(N)=O; N#CC[CH]CC(N)=O + [NH2]; 372.3
cyclopropyl: NC(=O)CC(N)CC1CC1; NC(=O)C[CH]CC1CC1 + [NH2]; 372.8
methyl: CCC(N)CC(N)=O; CC[CH]CC(N)=O + [NH2]; 373.6
ethynyl: C#CCC(N)CC(N)=O; C#CC[CH]CC(N)=O + [NH2]; 374.1
vinyl: C=CCC(N)CC(N)=O; C=CC[CH]CC(N)=O + [NH2]; 374.4